# Computed isomers (isolated molecules, 298.15 K, machine-learned potential, ±0.008 eV)

## C9H15ClO

isomer	ΔH relative to the lowest isomer listed (eV)
CC(C)[C@H]1CCC(=O)[C@@H](Cl)C1	0.045
CC(C)[C@H]1CCC(=O)[C@H](Cl)C1	0.000

## C6H11NO2

isomer	ΔH relative to the lowest isomer listed (eV)
N[C@H]1CC[C@@H](C(=O)O)C1	0.002
N[C@H]1CC[C@H](C(=O)O)C1	0.000

## C4H6N2

isomer	ΔH relative to the lowest isomer listed (eV)
C[C@H]1N[C@H]1C#N	0.016
C[C@H]1N[C@@H]1C#N	0.000